# Enthalpies of homolysis of O=CCS(=O)(=O)NCCO, computed (gas phase, 298.15 K, from a machine-learned potential, ±0.5 kcal/mol)

bond	radicals formed	enthalpy of homolysis (kcal/mol)
C-S	[CH2]C=O + O=[S](=O)NCCO	66.0
N-S	O=CC[S](=O)=O + [NH]CCO	77.7
C-C	formyl radical, [CH]=O + [CH2]S(=O)(=O)NCCO	84.7
C-C	[CH2]NS(=O)(=O)CC=O + [CH2]O	85.2
C-H	O=[C]CS(=O)(=O)NCCO + hydrogen atom, [H]	92.2
C-N	[NH]S(=O)(=O)CC=O + [CH2]CO	93.2
C-H	O=CCS(=O)(=O)N[CH]CO + hydrogen atom, [H]	94.6
C-H	O=CCS(=O)(=O)NC[CH]O + hydrogen atom, [H]	94.7
C-O	[CH2]CNS(=O)(=O)CC=O + hydroxyl radical, [OH]	97.2
C-H	O=C[CH]S(=O)(=O)NCCO + hydrogen atom, [H]	97.3
N-H	O=CCS(=O)(=O)[N]CCO + hydrogen atom, [H]	103.6
O-H	[O]CCNS(=O)(=O)CC=O + hydrogen atom, [H]	107.5